## Conformers (calculated, isolated molecules, atoms numbered as in the SMILES, hydrogens last, machine-learned potential, ±0.4 kJ/mol)

### N#C[C@@H](CCN)c1ccco1

conformer: shape | relative energy (kJ/mol)
- 1: C2-C3-C4-C5 -65°; C3-C4-C5-N6 -61°; C4-C5-N6-H17 -74°; C2-C3-C7-C8 -7° | 0.00
- 2: C2-C3-C4-C5 -63°; C3-C4-C5-N6 -61°; C4-C5-N6-H17 -76°; C2-C3-C7-C8 117° | 2.58
- 3: C2-C3-C4-C5 179°; C3-C4-C5-N6 56°; C4-C5-N6-H17 -87°; C2-C3-C7-C8 -28° | 4.14
- 4: C2-C3-C4-C5 61°; C3-C4-C5-N6 179°; C4-C5-N6-H17 -71°; C2-C3-C7-C8 -1° | 5.89
- 5: C2-C3-C4-C5 -54°; C3-C4-C5-N6 -54°; C4-C5-N6-H17 -155°; C2-C3-C7-C8 116° | 6.07

### N#C[C@@H](CCN)c1ccncc1

- 1: C2-C3-C4-C5 -175°; C3-C4-C5-N6 57°; C4-C5-N6-H18 -173°; C2-C3-C7-C8 -40° | 0.00
- 2: C2-C3-C4-C5 -64°; C3-C4-C5-N6 -62°; C4-C5-N6-H18 164°; C2-C3-C7-C8 157° | 0.30
- 3: C2-C3-C4-C5 64°; C3-C4-C5-N6 -178°; C4-C5-N6-H18 70°; C2-C3-C7-C8 163° | 6.87
- 4: C2-C3-C4-C5 60°; C3-C4-C5-N6 179°; C4-C5-N6-H18 169°; C2-C3-C7-C8 164° | 7.93
- 5: C2-C3-C4-C5 -180°; C3-C4-C5-N6 57°; C4-C5-N6-H18 -91°; C2-C3-C7-C8 126° | 8.10

### N#C[C@@H](CCO)C(F)(F)F

- 1: C2-C3-C4-C5 -61°; C3-C4-C5-O6 -58°; C4-C5-O6-H16 175°; C2-C3-C7-F8 176° | 0.00
- 2: C2-C3-C4-C5 -168°; C3-C4-C5-O6 55°; C4-C5-O6-H16 -176°; C2-C3-C7-F8 171° | 7.38
- 3: C2-C3-C4-C5 -61°; C3-C4-C5-O6 -177°; C4-C5-O6-H16 -174°; C2-C3-C7-F8 57° | 9.63
- 4: C2-C3-C4-C5 -54°; C3-C4-C5-O6 83°; C4-C5-O6-H16 -70°; C2-C3-C7-F8 -64° | 9.71
- 5: C2-C3-C4-C5 -63°; C3-C4-C5-O6 -176°; C4-C5-O6-H16 -74°; C2-C3-C7-F8 176° | 10.73

### N#C[C@@H](CCO)CB(O)O

- 1: C2-C3-C4-C5 -94°; C3-C4-C5-O6 -64°; C4-C5-O6-H16 174°; C2-C3-C7-B8 168°; C3-C7-B8-O9 179°; hydrogen bond O10-H···O6 1.93 Å | 0.00
- 2: C2-C3-C4-C5 -60°; C3-C4-C5-O6 -59°; C4-C5-O6-H16 176°; C2-C3-C7-B8 58°; C3-C7-B8-O9 -43° | 1.49
- 3: C2-C3-C4-C5 -56°; C3-C4-C5-O6 -60°; C4-C5-O6-H16 172°; C2-C3-C7-B8 169°; C3-C7-B8-O9 163° | 7.77

### N#C[C@@H](CCO)CC(F)F

- 1: C2-C3-C4-C5 -61°; C3-C4-C5-O6 -60°; C4-C5-O6-H16 174°; C2-C3-C7-C8 61°; C3-C7-C8-F9 179° | 0.00
- 2: C2-C3-C4-C5 52°; C3-C4-C5-O6 67°; C4-C5-O6-H16 -179°; C2-C3-C7-C8 62°; C3-C7-C8-F9 177° | 4.52
- 3: C2-C3-C4-C5 -61°; C3-C4-C5-O6 -62°; C4-C5-O6-H16 173°; C2-C3-C7-C8 168°; C3-C7-C8-F9 -178° | 6.06
- 4: C2-C3-C4-C5 -59°; C3-C4-C5-O6 -60°; C4-C5-O6-H16 170°; C2-C3-C7-C8 76°; C3-C7-C8-F9 60° | 8.00
- 5: C2-C3-C4-C5 -61°; C3-C4-C5-O6 -59°; C4-C5-O6-H16 -70°; C2-C3-C7-C8 170°; C3-C7-C8-F9 -46° | 9.30

### N#C[C@@H](CCc1ccccc1)C(=O)O

- 1: C2-C3-C4-C5 -57°; C3-C4-C5-C6 -57°; C4-C5-C6-C7 -74°; C2-C3-C12-O13 152°; C3-C12-O14-H25 -177° | 0.00
- 2: C2-C3-C4-C5 -58°; C3-C4-C5-C6 -57°; C4-C5-C6-C7 -73°; C2-C3-C12-O13 -19°; C3-C12-O14-H25 178° | 0.13
- 3: C2-C3-C4-C5 -172°; C3-C4-C5-C6 56°; C4-C5-C6-C7 71°; C2-C3-C12-O13 -109°; C3-C12-O14-H25 -178° | 0.93
- 4: C2-C3-C4-C5 48°; C3-C4-C5-C6 57°; C4-C5-C6-C7 70°; C2-C3-C12-O13 -174°; C3-C12-O14-H25 -180° | 1.34
- 5: C2-C3-C4-C5 54°; C3-C4-C5-C6 64°; C4-C5-C6-C7 76°; C2-C3-C12-O13 9°; C3-C12-O14-H25 179° | 3.50